Distorted molecules: computed forces (eV/Å, ±0.009) and positions (Å); atoms in the order of the SMILES, hydrogens last

C=CO[C@H](/C=C/C(=C)C)c1ccco1

Energy above the relaxed shape: 0.513 eV

C1: force (-0.794, -0.056, -1.006); at (-2.283, 3.070, -0.380)
C2: force (2.163, -0.132, 2.203); at (-2.297, 2.100, -1.316)
O3: force (-1.779, 0.332, -1.106); at (-1.391, 1.042, -1.364)
C4: force (0.839, 1.348, 0.010); at (-0.382, 0.969, -0.407)
C5: force (1.399, -1.124, -1.164); at (0.632, 0.043, -0.931)
C6: force (-0.432, 0.150, 0.248); at (1.197, -0.982, -0.262)
C7: force (-0.175, 1.007, -1.456); at (2.215, -1.907, -0.785)
C8: force (0.231, 0.133, 0.715); at (2.657, -2.905, -0.029)
C9: force (0.714, -0.847, 1.643); at (2.679, -1.704, -2.247)
C10: force (-1.118, -0.115, 2.713); at (-0.866, 0.590, 0.911)
C11: force (-0.997, -0.258, 0.929); at (-1.810, -0.288, 1.340)
C12: force (2.154, 1.335, -1.979); at (-1.897, -0.175, 2.818)
C13: force (-2.395, -2.059, -2.011); at (-0.925, 0.762, 3.138)
O14: force (0.740, 0.138, -1.346); at (-0.354, 1.252, 2.032)
H15: force (-0.114, 0.013, -0.019); at (-1.576, 3.124, 0.433)
H16: force (0.536, -0.330, 0.268); at (-3.057, 3.840, -0.496)
H17: force (-0.766, -0.163, -0.960); at (-2.992, 2.049, -2.096)
H18: force (-0.004, -0.142, 0.182); at (0.082, 1.968, -0.338)
H19: force (-0.234, 0.002, 0.645); at (0.950, 0.236, -1.972)
H20: force (0.236, 0.007, -0.270); at (0.838, -1.177, 0.754)
H21: force (0.017, -0.166, -0.137); at (3.429, -3.584, -0.344)
H22: force (-0.027, -0.300, 0.019); at (2.323, -2.943, 0.999)
H23: force (-0.119, 0.091, -0.579); at (1.803, -1.811, -2.862)
H24: force (-0.644, 0.856, -0.121); at (3.420, -2.518, -2.457)
H25: force (-0.254, -0.441, -0.103); at (3.148, -0.714, -2.367)
H26: force (0.720, 0.353, 0.459); at (-2.486, -0.879, 0.700)
H27: force (-0.617, -0.494, 0.482); at (-2.488, -0.717, 3.498)
H28: force (0.723, 0.866, 1.743); at (-0.650, 1.171, 4.037)

Bond to hydrogen, length, relaxed length, force on H away from its neighbour:
C1–H15 1.079 1.078 -0.088
C1–H16 1.098 1.079 -0.638
C2–H17 1.046 1.080 1.233
C4–H18 1.104 1.096 -0.119
C5–H19 1.105 1.084 -0.674
C6–H20 1.095 1.085 -0.329
C8–H21 1.075 1.080 0.157
C8–H22 1.082 1.081 0.037
C9–H23 1.076 1.092 0.419
C9–H24 1.121 1.086 -1.025
C9–H25 1.102 1.091 -0.493
C11–H26 1.103 1.075 -0.897
C12–H27 1.051 1.075 0.913
C13–H28 1.025 1.074 2.068

O=C1NC(=O)[C@H](c2cccs2)[C@@H]1[C@@H]1CO1

Energy above the relaxed shape: 0.395 eV

O1: force (-0.142, 0.645, 1.217); at (-0.967, -0.114, -3.107)
C2: force (0.334, 0.577, -0.968); at (-1.043, 0.408, -2.008)
N3: force (0.073, -1.473, -0.045); at (-1.040, 1.798, -1.752)
C4: force (-0.379, -1.687, -1.238); at (-1.036, 2.134, -0.398)
O5: force (-0.031, 1.662, 1.079); at (-1.147, 3.242, -0.011)
C6: force (2.196, 0.186, -0.984); at (-0.884, 0.817, 0.375)
C7: force (0.714, 0.126, 0.957); at (0.547, 0.727, 0.883)
C8: force (-2.127, -0.058, -0.819); at (0.982, 0.266, 2.126)
C9: force (2.027, -0.238, 0.477); at (2.360, 0.274, 2.279)
C10: force (0.127, -0.538, 1.048); at (3.035, 0.779, 1.172)
S11: force (-0.573, 0.367, -1.065); at (1.932, 1.212, -0.017)
C12: force (0.038, 0.765, -0.398); at (-1.176, -0.284, -0.662)
C13: force (-3.056, -1.714, 0.303); at (-0.365, -1.520, -0.561)
C14: force (-0.731, 1.647, 0.850); at (-0.990, -2.831, -0.903)
O15: force (0.679, -0.122, -0.415); at (-0.858, -2.404, 0.474)
H16: force (0.012, 0.141, -0.107); at (-1.058, 2.484, -2.484)
H17: force (-1.084, -0.043, 1.076); at (-1.497, 0.798, 1.223)
H18: force (0.590, 0.102, -0.037); at (0.227, -0.102, 2.828)
H19: force (-0.513, 0.437, -0.689); at (2.897, -0.125, 3.163)
H20: force (-0.678, -0.029, 0.146); at (4.113, 0.878, 1.004)
H21: force (-0.520, -0.379, 0.099); at (-2.223, -0.526, -0.597)
H22: force (2.301, 0.230, -0.068); at (0.656, -1.451, -0.615)
H23: force (0.403, -0.162, -0.339); at (-2.042, -2.814, -1.190)
H24: force (0.339, -0.442, -0.079); at (-0.386, -3.651, -1.213)

Bond to hydrogen, length, relaxed length, force on H away from its neighbour:
N3–H16 1.003 1.007 0.174
C6–H17 1.047 1.087 1.508
C8–H18 1.095 1.080 -0.465
C9–H19 1.109 1.078 -0.955
C10–H20 1.095 1.077 -0.692
C12–H21 1.077 1.094 0.597
C13–H22 1.025 1.084 2.312
C14–H23 1.091 1.082 -0.302
C14–H24 1.065 1.081 0.556

C#C/C=C/C=N/c1ccc(N)cc1

Energy above the relaxed shape: 3.083 eV

C1: force (0.559, 0.186, -0.329); at (3.657, 3.901, -3.289)
C2: force (2.442, 3.429, -2.561); at (2.977, 3.111, -2.609)
C3: force (0.227, -0.280, 1.429); at (2.097, 2.345, -1.885)
C4: force (0.360, -0.165, 0.134); at (1.626, 1.194, -2.401)
C5: force (-3.474, -4.300, 0.660); at (0.879, 0.394, -1.494)
N6: force (5.077, 4.295, -4.971); at (0.604, 0.532, -0.205)
C7: force (-3.571, -3.886, 6.013); at (-0.235, -0.218, 0.370)
C8: force (-0.129, -2.583, 2.558); at (-1.442, -0.719, -0.059)
C9: force (2.267, 0.386, 0.652); at (-2.229, -1.640, 0.708)
C10: force (2.880, 6.105, -4.321); at (-1.839, -2.048, 2.030)
N11: force (-7.611, -5.375, 5.283); at (-2.601, -2.635, 2.824)
C12: force (0.611, -1.662, 2.212); at (-0.789, -1.290, 2.582)
C13: force (2.612, 1.835, -0.028); at (-0.015, -0.528, 1.784)
H14: force (-1.990, -2.072, 1.918); at (4.348, 4.605, -3.942)
H15: force (-0.234, -0.377, -1.360); at (1.956, 2.601, -0.796)
H16: force (-0.554, 0.621, 1.479); at (1.892, 0.818, -3.435)
H17: force (1.424, 2.191, 0.399); at (0.327, -0.602, -1.927)
H18: force (-1.376, 0.772, -3.319); at (-1.706, -0.530, -1.007)
H19: force (-1.064, -0.256, -0.554); at (-3.068, -2.107, 0.280)
H20: force (1.285, 0.588, -1.479); at (-2.615, -2.721, 3.860)
H21: force (1.360, 0.053, -0.283); at (-3.594, -2.802, 2.567)
H22: force (-0.056, 0.683, -2.761); at (-0.601, -1.476, 3.748)
H23: force (-1.047, -0.189, -0.776); at (0.902, -0.092, 2.274)

Bond to hydrogen, length, relaxed length, force on H away from its neighbour:
C1–H14 1.183 1.061 -3.454
C3–H15 1.128 1.082 -1.370
C4–H16 1.132 1.081 -1.687
C5–H17 1.218 1.092 -2.578
C8–H18 1.002 1.081 3.648
C9–H19 1.051 1.083 1.188
N11–H20 1.040 1.007 -1.540
N11–H21 1.039 1.006 -1.238
C12–H22 1.196 1.083 -2.808
C13–H23 1.127 1.080 -1.262

S[C@H]1C[C@@H]1/C=C/[C@@H]1CO1

Energy above the relaxed shape: 2.374 eV

S1: force (0.013, -0.013, -0.003); at (-3.589, 0.173, 1.561)
C2: force (0.048, 0.014, -0.018); at (-1.842, 0.175, 1.232)
C3: force (-0.014, 0.010, -0.012); at (-1.040, -0.959, 1.812)
C4: force (-0.080, -0.296, -0.231); at (-1.220, -0.867, 0.327)
C5: force (-0.914, -0.494, 0.570); at (-0.121, -0.456, -0.573)
C6: force (-3.784, -0.071, 1.719); at (1.172, -0.423, -0.245)
C7: force (9.480, -7.440, 0.714); at (1.957, 0.221, -1.164)
C8: force (0.046, 4.762, -0.530); at (2.355, 1.454, -1.552)
O9: force (-2.503, 1.145, -2.408); at (1.811, 0.491, -2.456)
H10: force (0.002, 0.005, -0.003); at (-3.987, 0.677, 0.387)
H11: force (0.001, 0.007, 0.010); at (-1.365, 1.144, 1.234)
H12: force (0.014, 0.013, 0.021); at (-0.081, -0.712, 2.237)
H13: force (0.003, -0.008, 0.002); at (-1.586, -1.734, 2.327)
H14: force (-0.058, -0.010, 0.050); at (-1.935, -1.557, -0.100)
H15: force (-0.056, 0.109, 0.057); at (-0.400, -0.148, -1.575)
H16: force (0.335, 0.221, -0.283); at (1.506, -0.755, 0.731)
H17: force (-2.603, 1.619, 0.580); at (3.135, -0.555, -1.188)
H18: force (-0.096, 0.855, -0.745); at (1.636, 2.158, -1.154)
H19: force (0.166, -0.429, 0.510); at (3.320, 1.852, -1.835)

Bond to hydrogen, length, relaxed length, force on H away from its neighbour:
S1–H10 1.338 1.338 0.004
C2–H11 1.080 1.080 0.007
C3–H12 1.078 1.078 0.024
C3–H13 1.079 1.079 0.005
C4–H14 1.082 1.082 0.025
C5–H15 1.085 1.085 -0.007
C6–H16 1.084 1.084 -0.219
C7–H17 1.411 1.085 -3.074
C8–H18 1.082 1.082 0.346
C8–H19 1.082 1.082 -0.143